Computed conformers (isolated molecules, atoms numbered as in the SMILES, hydrogens last, ±0.4 kJ/mol)

**C=C[C@H]1CC[C@@H](S(N)(=O)=O)C[C@H]1N(C(N)=O)C(=O)c1nccs1**

| conformer | shape | ΔE (kJ/mol) |
| --- | --- | --- |
| 1 | C1-C2-C3-C4 112°; C5-C6-S7-N8 -179°; C6-S7-N8-H33 122°; C11-C12-N13-C14 64°; C12-N13-C14-N15 154°; C2 on C3 axial; S7 on C6 equatorial; N13 on C12 equatorial; hydrogen bond N15-H···O18 1.84 Å | 0.0 |
| 2 | C1-C2-C3-C4 8°; C5-C6-S7-N8 63°; C6-S7-N8-H33 112°; C11-C12-N13-C14 39°; C12-N13-C14-N15 -160°; C2 on C3 axial; S7 on C6 equatorial; N13 on C12 equatorial; hydrogen bond N15-H···O18 1.80 Å | 2.6 |
| 3 | C1-C2-C3-C4 128°; C5-C6-S7-N8 65°; C6-S7-N8-H33 115°; C11-C12-N13-C14 55°; C12-N13-C14-N15 -164°; hydrogen bond N15-H···O18 1.82 Å | 5.6 |
| 4 | C1-C2-C3-C4 128°; C5-C6-S7-N8 -56°; C6-S7-N8-H33 114°; C11-C12-N13-C14 70°; C12-N13-C14-N15 176°; hydrogen bond N15-H···O18 1.83 Å | 10.5 |
| 5 | C1-C2-C3-C4 -12°; C5-C6-S7-N8 -57°; C6-S7-N8-H33 -119°; C11-C12-N13-C14 59°; C12-N13-C14-N15 -173°; hydrogen bond N15-H···O18 1.83 Å | 11.3 |

**N[C@H](C(=O)OCBr)C(F)(F)F**

| conformer | shape | ΔE (kJ/mol) |
| --- | --- | --- |
| 1 | H12-N1-C2-C3 170°; N1-C2-C3-O4 -32°; C2-C3-O5-C6 176°; C3-O5-C6-Br7 -83°; N1-C2-C8-F9 61° | 0.0 |
| 2 | H12-N1-C2-C3 -77°; N1-C2-C3-O4 -28°; C2-C3-O5-C6 180°; C3-O5-C6-Br7 84°; N1-C2-C8-F9 -64° | 2.1 |
| 3 | H12-N1-C2-C3 -75°; N1-C2-C3-O4 -25°; C2-C3-O5-C6 177°; C3-O5-C6-Br7 -82°; N1-C2-C8-F9 176° | 3.9 |
| 4 | H12-N1-C2-C3 -29°; N1-C2-C3-O4 14°; C2-C3-O5-C6 -176°; C3-O5-C6-Br7 83°; N1-C2-C8-F9 71° | 4.6 |
| 5 | H12-N1-C2-C3 51°; N1-C2-C3-O4 -34°; C2-C3-O5-C6 178°; C3-O5-C6-Br7 178°; N1-C2-C8-F9 59° | 7.9 |

**FC(F)c1ccc(Cc2ccccc2)[nH]1**

| conformer | shape | ΔE (kJ/mol) |
| --- | --- | --- |
| 1 | F1-C2-C4-C5 -124°; C6-C7-C8-C9 -141°; C7-C8-C9-C10 69° | 0.0 |
| 2 | F1-C2-C4-C5 -116°; C6-C7-C8-C9 -130°; C7-C8-C9-C10 64° | 0.2 |
| 3 | F1-C2-C4-C5 -120°; C6-C7-C8-C9 178°; C7-C8-C9-C10 89° | 1.6 |
| 4 | F1-C2-C4-C5 -120°; C6-C7-C8-C9 -1°; C7-C8-C9-C10 -84° | 3.4 |
| 5 | F1-C2-C4-C5 154°; C6-C7-C8-C9 135°; C7-C8-C9-C10 119° | 5.6 |